**Isomers of C9H8ClN3O, computed (isolated molecules, 298.15 K, from a machine-learned potential, ±0.2 kcal/mol)**

| isomer | ΔH relative to the lowest isomer listed (kcal/mol) |
| --- | --- |
| CCc1cc(Cl)c(/C=N/O)c(C#N)n1 | 0.0 |
| CCc1cc(Cl)c(/C=N\O)c(C#N)n1 | 1.0 |